## Effects of one substituent (calculated, isolated molecules, 298.15 K, from a machine-learned potential, ±0.5 kcal/mol)

### Bond dissociation enthalpy

substituent	molecule	product	bond dissociation enthalpy (kcal/mol)
phenyl	N#CC1=CC1c1ccccc1	N#CC1=[C]C1c1ccccc1 + [H]	107.2
dimethylphosphino	CP(C)C1C=C1C#N	CP(C)C1[C]=C1C#N + [H]	108.3
silyl	N#CC1=CC1[SiH3]	N#CC1=[C]C1[SiH3] + [H]	109.8
2-thienyl	N#CC1=CC1c1cccs1	N#CC1=[C]C1c1cccs1 + [H]	105.6
cyclopropyl	N#CC1=CC1C1CC1	N#CC1=[C]C1C1CC1 + [H]	107.7
vinyl	C=CC1C=C1C#N	C=CC1[C]=C1C#N + [H]	107.1
H	N#CC1=CC1	N#CC1=[C]C1 + [H]	110.6

### Proton affinity

substituent	molecule	product	proton affinity (kcal/mol)
cyclobutyl	Nc1ccc(CC(N)(O)C2CCC2)cc1	Nc1ccc(CC([NH3+])(O)C2CCC2)cc1	228.2
4-methylphenyl	Cc1ccc(C(N)(O)Cc2ccc(N)cc2)cc1	Cc1ccc(C([NH3+])(O)Cc2ccc(N)cc2)cc1	229.4
bromo	Nc1ccc(CC(N)(O)Br)cc1	Nc1ccc(CC([NH3+])(O)Br)cc1	213.8
dihydroxyboryl	Nc1ccc(CC(N)(O)B(O)O)cc1	Nc1ccc(CC([NH3+])(O)B(O)O)cc1	226.5
silyl	Nc1ccc(CC(N)(O)[SiH3])cc1	Nc1ccc(CC([NH3+])(O)[SiH3])cc1	224.5
H	Nc1ccc(CC(N)O)cc1	Nc1ccc(CC([NH3+])O)cc1	223.6

substituent	molecule	product	proton affinity (kcal/mol)
isopropyl	C#CCC(=N)OCC(C)C	C#CCC(=[NH2+])OCC(C)C	226.3
hydroxymethyl	C#CCC(=N)OCCO	C#CCC(=[NH2+])OCCO	228.8
4-nitrophenyl	C#CCC(=N)OCc1ccc([N+](=O)[O-])cc1	C#CCC(=[NH2+])OCc1ccc([N+](=O)[O-])cc1	220.5
carbamoyl	C#CCC(=N)OCC(N)=O	C#CCC(=[NH2+])OCC(N)=O	227.4
nitro	C#CCC(=N)OC[N+](=O)[O-]	C#CCC(=[NH2+])OC[N+](=O)[O-]	210.2
H	C#CCC(=N)OC	C#CCC(=[NH2+])OC	222.2